Conformers (calculated, isolated molecules, atoms numbered as in the SMILES, hydrogens last, ±0.4 kJ/mol):

CC#CC[C@H](OC)OC(C)=O

| conformer | shape | energy above the lowest (kJ/mol) |
| --- | --- | --- |
| 1 | C3-C4-C5-O6 -177°; C4-C5-O6-C7 173°; C4-C5-O8-C9 -136°; C5-O8-C9-C10 177° | 0.00 |
| 2 | C3-C4-C5-O6 -68°; C4-C5-O6-C7 169°; C4-C5-O8-C9 -140°; C5-O8-C9-C10 -180° | 3.66 |
| 3 | C3-C4-C5-O6 -68°; C4-C5-O6-C7 169°; C4-C5-O8-C9 -86°; C5-O8-C9-C10 -179° | 4.20 |
| 4 | C3-C4-C5-O6 63°; C4-C5-O6-C7 171°; C4-C5-O8-C9 -80°; C5-O8-C9-C10 -180° | 6.77 |
| 5 | C3-C4-C5-O6 -56°; C4-C5-O6-C7 -50°; C4-C5-O8-C9 -86°; C5-O8-C9-C10 -176° | 9.97 |

OB(OC(F)(F)F)c1cnsn1

| conformer | shape | energy above the lowest (kJ/mol) |
| --- | --- | --- |
| 1 | H13-O1-B2-O3 180°; O1-B2-O3-C4 0°; B2-O3-C4-F5 -62°; O1-B2-C8-C9 180° | 0.00 |
| 2 | H13-O1-B2-O3 -180°; O1-B2-O3-C4 -179°; B2-O3-C4-F5 -61°; O1-B2-C8-C9 180°; hydrogen bond O1-H···N12 2.24 Å | 8.20 |
| 3 | H13-O1-B2-O3 -1°; O1-B2-O3-C4 -3°; B2-O3-C4-F5 178°; O1-B2-C8-C9 179° | 14.80 |
| 4 | H13-O1-B2-O3 0°; O1-B2-O3-C4 180°; B2-O3-C4-F5 63°; O1-B2-C8-C9 -4° | 14.96 |

COC(=O)CC[C@H](S)Cc1nn[nH]n1

| conformer | shape | energy above the lowest (kJ/mol) |
| --- | --- | --- |
| 1 | C1-O2-C3-O4 0°; O2-C3-C5-C6 176°; C3-C5-C6-C7 -69°; C5-C6-C7-S8 -64°; C6-C7-S8-H23 -75° | 0.00 |
| 2 | C1-O2-C3-O4 -1°; O2-C3-C5-C6 175°; C3-C5-C6-C7 -71°; C5-C6-C7-S8 -77°; C6-C7-S8-H23 166° | 0.74 |
| 3 | C1-O2-C3-O4 0°; O2-C3-C5-C6 178°; C3-C5-C6-C7 -179°; C5-C6-C7-S8 -62°; C6-C7-S8-H23 -63° | 2.11 |
| 4 | C1-O2-C3-O4 1°; O2-C3-C5-C6 90°; C3-C5-C6-C7 56°; C5-C6-C7-S8 -176°; C6-C7-S8-H23 -74° | 2.13 |
| 5 | C1-O2-C3-O4 0°; O2-C3-C5-C6 -179°; C3-C5-C6-C7 -175°; C5-C6-C7-S8 -67°; C6-C7-S8-H23 173° | 4.26 |

O=[N+]([O-])[C@H]1CCC[C@H](Cc2ccccc2)N1

| conformer | shape | energy above the lowest (kJ/mol) |
| --- | --- | --- |
| 1 | O1-N2-C4-C5 12°; C7-C8-C9-C10 177°; C8-C9-C10-C11 -80°; N2 on C4 equatorial; C9 on C8 axial | 0.00 |
| 2 | O1-N2-C4-C5 15°; C7-C8-C9-C10 63°; C8-C9-C10-C11 -106°; N2 on C4 equatorial; C9 on C8 axial | 3.42 |
| 3 | O1-N2-C4-C5 -84°; C7-C8-C9-C10 63°; C8-C9-C10-C11 75°; N2 on C4 equatorial; C9 on C8 axial | 3.69 |
| 4 | O1-N2-C4-C5 142°; C7-C8-C9-C10 179°; C8-C9-C10-C11 -71° | 4.53 |
| 5 | O1-N2-C4-C5 -82°; C7-C8-C9-C10 169°; C8-C9-C10-C11 -90°; N2 on C4 equatorial; C9 on C8 axial | 7.57 |

COC(=O)[C@]12NCNC[C@H]1N[C@H]2[C@@H](O)[C@@H](O)CN

| conformer | shape | energy above the lowest (kJ/mol) |
| --- | --- | --- |
| 1 | C1-O2-C3-O4 1°; O2-C3-C5-N6 16°; N11-C12-C13-O14 50°; C12-C13-O14-H32 44°; C12-C13-C15-O16 -54°; hydrogen bond N6-H···O16 2.26 Å; hydrogen bond O14-H···N6 1.90 Å; hydrogen bond O16-H···N18 2.12 Å | 0.00 |
| 2 | C1-O2-C3-O4 1°; O2-C3-C5-N6 1°; N11-C12-C13-O14 153°; C12-C13-O14-H32 92°; C12-C13-C15-O16 -76°; hydrogen bond O14-H···O16 2.07 Å | 26.86 |
| 3 | C1-O2-C3-O4 4°; O2-C3-C5-N6 16°; N11-C12-C13-O14 49°; C12-C13-O14-H32 -165°; C12-C13-C15-O16 -46°; hydrogen bond N6-H···O14 1.96 Å; hydrogen bond O16-H···N6 2.03 Å | 30.21 |

COC(=O)[C@]12NCNC[C@H]1N[C@@H]2[C@H](O)[C@H](O)CN

| conformer | shape | energy above the lowest (kJ/mol) |
| --- | --- | --- |
| 1 | C1-O2-C3-O4 -9°; O2-C3-C5-N6 160°; N11-C12-C13-O14 -169°; C12-C13-O14-H32 -74°; C12-C13-C15-O16 176°; hydrogen bond O14-H···N18 1.98 Å; hydrogen bond O16-H···O14 2.16 Å | 0.00 |
| 2 | C1-O2-C3-O4 8°; O2-C3-C5-N6 -30°; N11-C12-C13-O14 -165°; C12-C13-O14-H32 -82°; C12-C13-C15-O16 63°; hydrogen bond O14-H···O16 2.19 Å; hydrogen bond O16-H···N18 2.04 Å; hydrogen bond N18-H···N11 2.13 Å | 2.09 |
| 3 | C1-O2-C3-O4 7°; O2-C3-C5-N6 -32°; N11-C12-C13-O14 -175°; C12-C13-O14-H32 -169°; C12-C13-C15-O16 173°; hydrogen bond O14-H···O16 2.16 Å; hydrogen bond O16-H···N18 2.09 Å | 5.20 |
| 4 | C1-O2-C3-O4 6°; O2-C3-C5-N6 -32°; N11-C12-C13-O14 -174°; C12-C13-O14-H32 -66°; C12-C13-C15-O16 -66°; hydrogen bond O16-H···N11 1.89 Å | 12.45 |
| 5 | C1-O2-C3-O4 4°; O2-C3-C5-N6 -11°; N11-C12-C13-O14 -51°; C12-C13-O14-H32 -50°; C12-C13-C15-O16 74°; hydrogen bond O14-H···O4 1.84 Å | 14.10 |